Computed positions (Å), relaxed molecules. Atoms in the order of the SMILES, hydrogens last

atom x y z
C1 -2.789 -2.083 1.838
C2 -2.387 -1.366 0.632
C3 -2.066 -0.759 -0.361
C4 -1.638 -0.040 -1.563
N5 -0.183 -0.107 -1.720
C6 0.508 0.733 -1.063
C7 2.005 0.618 -1.089
C8 2.514 -0.213 0.087
N9 1.892 -1.404 0.228
O10 3.415 0.172 0.808
O11 -0.072 1.660 -0.273
C12 0.748 2.583 0.445
H13 -3.150 -1.392 2.597
H14 -1.947 -2.635 2.256
H15 -3.582 -2.794 1.619
H16 -2.082 -0.508 -2.440
H17 -1.991 0.991 -1.512
H18 2.266 0.102 -2.011
H19 2.513 1.575 -1.057
H20 2.145 -1.987 1.003
H21 1.083 -1.624 -0.330
H22 0.069 3.122 1.097
H23 1.499 2.072 1.043
H24 1.229 3.285 -0.235

Bonds of each atom but hydrogen, with their lengths:
C1: C2 1.459, H13 1.088, H14 1.090, H15 1.087
C2: C1 1.459, C3 1.207
C3: C2 1.207, C4 1.465
C4: C3 1.465, N5 1.465, H16 1.089, H17 1.091
N5: C4 1.465, C6 1.271
C6: N5 1.271, C7 1.502, O11 1.349
C7: C6 1.502, C8 1.527, H18 1.088, H19 1.084
C8: C7 1.527, N9 1.351, O10 1.216
N9: C8 1.351, H20 1.002, H21 1.007
O10: C8 1.216
O11: C6 1.349, C12 1.428
C12: O11 1.428, H22 1.085, H23 1.088, H24 1.089

Double bonds: N5=C6, C8=O10
Triple bond: C2#C3

N5=C6 Z: C4 and O11 on the same side

SMILES: CC#CC/N=C(/CC(N)=O)OC

---

atom x y z
C1 -1.104 1.693 -1.891
N2 -1.085 0.412 -1.208
C3 -0.786 0.440 0.034
N4 -0.517 1.554 0.795
C5 -0.792 -0.862 0.784
S6 0.819 -1.372 1.344
C7 1.740 -1.563 -0.148
O8 0.683 -2.654 1.966
O9 1.388 -0.277 2.085
H10 -0.125 2.187 -1.862
H11 -1.368 1.539 -2.933
H12 -1.837 2.373 -1.449
H13 -0.301 2.398 0.294
H14 0.064 1.392 1.604
H15 -1.374 -0.799 1.705
H16 -1.187 -1.648 0.147
H17 2.751 -1.818 0.160
H18 1.301 -2.368 -0.731
H19 1.728 -0.628 -0.700

Bonds of each atom but hydrogen, with their lengths:
C1: N2 1.452, H10 1.097, H11 1.086, H12 1.093
N2: C1 1.452, C3 1.278
C3: N2 1.278, N4 1.376, C5 1.503
N4: C3 1.376, H13 1.005, H14 1.009
C5: C3 1.503, S6 1.780, H15 1.091, H16 1.086
S6: C5 1.780, C7 1.764, O8 1.431, O9 1.439
C7: S6 1.764, H17 1.087, H18 1.087, H19 1.086
O8: S6 1.431
O9: S6 1.439

Double bonds: N2=C3, S6=O8, S6=O9

N2=C3 Z: C1 and N4 on the same side

SMILES: C/N=C(\N)CS(C)(=O)=O

---

atom x y z
O1 -4.109 2.010 -2.378
N2 -3.527 2.398 -1.376
O3 -3.990 3.183 -0.561
C4 -2.176 1.883 -1.132
C5 -1.623 0.992 -2.041
C6 -0.347 0.509 -1.799
C7 0.375 0.904 -0.669
C8 1.741 0.331 -0.409
C9 1.691 -1.123 0.069
C10 0.983 -1.283 1.407
C11 0.970 -2.715 1.890
O12 2.319 -3.129 2.077
C13 -0.215 1.801 0.220
C14 -1.493 2.299 -0.002
H15 -2.188 0.699 -2.912
H16 0.101 -0.183 -2.501
H17 2.331 0.386 -1.325
H18 2.253 0.939 0.340
H19 2.707 -1.504 0.155
H20 1.183 -1.733 -0.683
H21 -0.049 -0.934 1.334
H22 1.480 -0.667 2.161
H23 0.474 -3.352 1.150
H24 0.414 -2.787 2.829
H25 2.320 -4.037 2.382
H26 0.332 2.118 1.098
H27 -1.959 2.995 0.679

Bonds of each atom but hydrogen, with their lengths:
O1: N2 1.222
N2: O1 1.222, O3 1.223, C4 1.466
O3: N2 1.223
C4: N2 1.466, C5 1.388, C14 1.384
C5: C4 1.388, C6 1.386, H15 1.079
C6: C5 1.386, C7 1.398, H16 1.083
C7: C6 1.398, C8 1.504, C13 1.394
C8: C7 1.504, C9 1.531, H17 1.091, H18 1.092
C9: C8 1.531, C10 1.522, H19 1.088, H20 1.093
C10: C9 1.522, C11 1.511, H21 1.092, H22 1.093
C11: C10 1.511, O12 1.423, H23 1.095, H24 1.094
O12: C11 1.423, H25 0.958
C13: C7 1.394, C14 1.389, H26 1.082
C14: C4 1.384, C13 1.389, H27 1.080

Double bond: O1=N2
Aromatic bonds: C4:C5, C4:C14, C5:C6, C6:C7, C7:C13, C13:C14

SMILES: O=[N+]([O-])c1ccc(CCCCO)cc1